Geometry, computed (isolated molecules, Å, at the energy minimum):

39
C15H18N2O2S2
H -0.40 0.33 0.96
H 1.66 1.30 1.29
C 0.38 -1.68 0.98
H -2.43 2.42 -0.71
H 1.51 4.03 -1.15
C -1.46 0.06 -2.63
C -1.83 -1.04 1.74
C -2.11 -2.37 2.07
C 2.37 1.11 0.49
H 3.30 0.78 0.96
C -0.59 -0.70 1.20
H -4.63 0.96 0.43
C -3.91 0.15 0.39
C 1.69 -1.31 0.40
N 2.65 -2.13 0.65
O 3.85 -1.70 0.07
H 2.56 -0.22 -1.20
C -2.33 1.45 -1.17
S -3.05 0.22 2.00
H 3.41 2.26 -1.02
H -4.45 -0.79 0.32
H -3.07 -2.62 2.50
C -2.99 0.33 -0.77
H 0.31 2.18 -2.41
H -0.85 -0.30 -3.45
H -1.36 -4.37 2.10
H 2.98 3.16 0.43
C -1.15 -3.34 1.85
N -1.46 1.30 -2.22
C 1.85 -0.04 -0.39
C 1.40 2.96 -1.00
C 0.09 -3.01 1.31
O 1.25 2.32 -2.25
C 2.62 2.40 -0.28
S -2.50 -0.98 -1.76
H 4.46 -2.40 0.33
H 0.50 2.81 -0.38
H 0.90 0.23 -0.84
H 0.83 -3.77 1.13

Structure: OCCCC/C(=N\O)c1cccc(SCc2cncs2)c1

25
C8H15NO
N -1.11 -1.21 1.91
H -0.91 1.51 -2.41
H -0.17 -0.39 3.57
O 0.79 1.73 -0.31
H 2.01 0.95 -1.77
H -1.25 -0.93 -2.22
H 1.29 2.54 -2.09
H 0.00 -2.19 0.37
H -1.74 -2.05 0.11
C 0.56 0.50 0.34
C -0.87 -1.53 0.51
C -0.63 -0.24 -0.27
H 0.94 -1.21 2.47
C -0.38 -0.47 -1.75
H -0.51 1.42 1.93
H 1.45 -0.14 0.21
C 0.34 0.75 1.81
H -1.51 0.40 -0.14
C -0.04 0.86 -2.43
H 1.22 1.23 2.24
C 0.05 -0.57 2.52
H 0.46 -1.17 -1.87
H -1.35 -2.05 2.42
C 1.09 1.54 -1.68
H 0.25 0.71 -3.47

Structure: C1CO[C@H]2CCNC[C@@H]2C1

21
C7H9NO4
H 0.44 2.09 -2.08
C 0.34 2.20 0.12
O -1.89 0.11 0.35
C 1.42 -3.19 0.49
H -1.27 -2.33 0.26
O -0.43 4.46 0.35
H -2.01 1.89 0.47
H 2.36 -3.13 1.04
H 0.29 1.47 0.93
C -0.55 -1.75 -0.31
C -0.71 3.29 0.34
O -1.96 2.87 0.52
N -0.46 0.42 -1.42
H 0.73 -3.86 1.01
C 0.11 1.54 -1.20
C -1.02 -0.32 -0.39
H 1.59 -3.60 -0.50
H 1.31 2.68 0.12
O 1.34 -0.83 0.82
C 0.81 -1.82 0.38
H -0.47 -2.18 -1.31

Structure: CC(=O)CC(=O)/N=C\CC(=O)O

26
C8H15NO2
H -1.91 3.30 -1.21
H -3.57 -0.20 0.16
C 1.19 -1.83 0.08
N -1.79 2.38 -0.82
O -4.02 2.13 -0.57
H 1.90 -2.40 -0.51
H 0.33 -2.47 0.27
C -2.89 1.70 -0.43
H 2.85 -0.04 -1.14
C 2.43 0.09 0.99
H -2.40 0.51 1.27
H -0.88 2.00 -0.65
O -0.27 0.12 -0.12
H 1.09 -1.18 2.15
H 3.51 0.12 1.14
H 2.00 0.86 1.61
C -2.63 0.35 0.21
C 1.84 -1.29 1.37
H -1.65 -0.54 -1.49
C 2.06 0.31 -0.48
C 0.83 -0.56 -0.70
H 2.60 -1.98 1.74
H -1.56 -1.49 -0.00
H 1.86 1.35 -0.73
H 0.62 -0.76 -1.75
C -1.52 -0.48 -0.41

Structure: NC(=O)CCOC1CCCC1

26
C10H12O4
C 1.15 -1.75 0.87
C -1.53 -0.31 -0.30
H -0.28 1.35 0.28
C 2.36 -1.63 1.54
H -1.66 2.42 -1.67
C -0.43 -1.11 -0.99
H -2.72 -0.12 -1.80
C 3.09 0.00 -0.07
C 3.33 -0.75 1.08
O -2.92 2.85 -0.12
H -1.65 -0.65 0.73
C -2.31 1.96 0.41
H 4.27 -0.66 1.60
O -2.52 1.56 1.67
H -0.76 -2.15 -1.02
C 0.90 -1.00 -0.28
H 2.54 -2.22 2.43
H -3.23 2.10 2.02
H -0.34 -0.76 -2.01
H 3.84 0.69 -0.43
C -1.21 1.18 -0.28
H 0.40 -2.45 1.23
H 1.68 0.47 -1.63
O -1.09 1.64 -1.60
O -2.78 -0.52 -0.93
C 1.88 -0.12 -0.74

Structure: O=C(O)[C@H](O)[C@@H](O)Cc1ccccc1